Calculated positions (Å), a relaxed molecule. Atoms in the order of the SMILES, hydrogens last

atom x y z
C1 0.278 -2.582 2.573
C2 -0.275 -1.967 1.310
O3 0.144 -2.279 0.208
N4 -1.253 -1.042 1.490
C5 -1.834 -0.289 0.395
C6 -1.292 1.135 0.303
C7 0.208 1.211 0.039
C8 0.666 0.684 -1.321
C9 2.189 0.686 -1.378
C10 0.092 1.503 -2.473
H11 1.291 -2.215 2.718
H12 0.330 -3.659 2.439
H13 -0.314 -2.353 3.457
H14 -1.515 -0.808 2.430
H15 -1.616 -0.848 -0.512
H16 -2.917 -0.266 0.524
H17 -1.847 1.660 -0.478
H18 -1.519 1.655 1.238
H19 0.529 2.253 0.131
H20 0.733 0.657 0.822
H21 0.335 -0.352 -1.419
H22 2.608 0.064 -0.589
H23 2.548 0.306 -2.335
H24 2.576 1.701 -1.255
H25 -0.996 1.467 -2.502
H26 0.459 1.131 -3.429
H27 0.392 2.550 -2.384

Bonds of each atom but hydrogen, with their lengths:
C1: C2 1.510, H11 1.087, H12 1.087, H13 1.088
C2: C1 1.510, O3 1.220, N4 1.358
O3: C2 1.220
N4: C2 1.358, C5 1.450, H14 1.003
C5: N4 1.450, C6 1.526, H15 1.087, H16 1.091
C6: C5 1.526, C7 1.525, H17 1.093, H18 1.094
C7: C6 1.525, C8 1.529, H19 1.094, H20 1.093
C8: C7 1.529, C9 1.524, C10 1.526, H21 1.092
C9: C8 1.524, H22 1.089, H23 1.090, H24 1.093
C10: C8 1.526, H25 1.089, H26 1.089, H27 1.093

Double bond: C2=O3

SMILES: CC(=O)NCCCC(C)C